Geometry, computed (isolated molecules, Å, at the energy minimum):

**O=S(=O)(NCS[C@@H]1CCCCN1)[C@]12CCCN[C@H]1C2, C12H23N3O2S2**

42
O=S(=O)(NCS[C@@H]1CCCCN1)[C@]12CCCN[C@H]1C2 C12H23N3O2S2
H 1.942 -0.748 -0.717
H 0.595 -0.928 -1.947
H -0.555 -2.624 -3.120
S 0.798 -2.103 1.529
H -1.560 -1.065 2.469
H -2.401 -3.632 -1.729
O -0.017 -3.030 2.250
C -1.364 -3.624 -1.390
H -0.983 0.451 3.162
C 0.940 4.309 -0.163
H 1.499 3.567 1.780
C -0.717 2.250 1.026
H -1.560 -1.531 -0.916
H 2.513 2.958 0.481
C -1.144 -2.432 -0.463
H 0.724 1.586 -0.224
H -0.752 2.592 2.066
N 0.690 1.984 0.712
H 1.023 3.983 -1.205
C -0.936 -0.193 2.285
H -1.382 2.922 -0.895
H -0.937 5.328 -0.519
H -2.374 3.497 0.443
C -1.347 3.309 0.128
H -1.674 -2.600 0.473
N 0.431 -0.616 2.091
H -0.583 5.025 1.172
O 2.226 -2.165 1.575
C 1.372 -2.832 -1.098
H -0.624 -4.366 -3.288
C -0.520 4.593 0.169
C 1.488 3.215 0.745
N 0.986 -3.679 -2.187
C 0.332 -2.202 -0.167
C -0.418 -3.565 -2.581
S -1.685 0.729 0.907
H -1.189 -4.555 -0.846
H 1.022 0.121 1.714
H 1.162 -4.636 -1.911
H 2.288 -3.146 -0.621
H 1.541 5.214 -0.061
C 1.151 -1.361 -1.126

Rotational constants (GHz): 0.524, 0.192, 0.181

**O=S(=O)(NCSCCOc1cnon1)c1ccnc2cnncc12, C12H12N6O4S2**

36
O=S(=O)(NCSCCOc1cnon1)c1ccnc2cnncc12 C12H12N6O4S2
C 0.772 -2.295 0.054
H 1.297 -0.940 -3.484
C -1.685 0.799 -0.463
N -0.847 -4.565 0.236
H -3.189 1.070 1.055
O 3.223 0.667 0.633
C 1.554 -1.124 -0.119
H -2.274 0.006 -0.914
H -0.630 0.539 -0.532
C -1.021 2.919 -1.171
C 0.486 -2.979 1.273
N 0.032 2.889 -0.401
H -1.071 -4.458 -1.788
S -1.508 -0.299 2.042
C 0.207 -2.857 -1.100
H -1.749 4.509 -2.610
C 1.753 -0.651 -1.392
O 0.684 4.083 -0.634
C -1.036 4.147 -1.892
C 0.021 0.477 2.653
N -0.270 -4.042 1.360
O -1.932 1.963 -1.280
H -1.710 1.982 1.349
C -2.104 1.036 0.977
N 0.010 4.835 -1.551
H 2.363 0.226 -1.556
C -0.609 -4.007 -0.920
H 0.847 1.602 1.048
N 1.031 0.830 1.686
H 0.917 -2.637 2.201
N 0.377 -2.375 -2.358
H 0.448 -0.228 3.363
C 1.145 -1.315 -2.480
H -0.255 1.383 3.188
S 2.224 -0.157 1.220
O 2.500 -1.034 2.308

Rotational constants (GHz): 0.320, 0.164, 0.156

**O=S(=O)(NCSc1nn[nH]n1)c1nnc[nH]1, C4H6N8O2S2**

22
O=S(=O)(NCSc1nn[nH]n1)c1nnc[nH]1 C4H6N8O2S2
C -1.914 -1.071 -0.347
O 0.652 2.298 2.081
N -1.193 -1.263 -2.244
S -2.848 -0.603 1.050
N -2.195 -0.710 -1.595
H -1.577 1.426 0.874
H -1.046 -1.128 -3.231
N -0.327 -1.914 -1.493
N -0.459 0.121 2.106
H -2.258 1.146 2.491
H -0.360 -0.881 1.997
H 3.018 -0.306 0.173
C 1.213 0.777 0.078
H 2.891 -0.236 -2.427
N 2.307 0.126 -0.393
C 2.182 0.188 -1.740
O 1.975 0.198 2.403
N -0.779 -1.813 -0.270
N 0.463 1.206 -0.903
N 1.087 0.826 -2.074
S 0.905 0.929 1.809
C -1.735 0.685 1.655

Rotational constants (GHz): 0.619, 0.492, 0.326

**O=S(=O)(NCc1cc(NCCl)c2[nH]nnc2c1)c1cn(CO)cn1, C12H14ClN7O3S**

38
O=S(=O)(NCc1cc(NCCl)c2[nH]nnc2c1)c1cn(CO)cn1 C12H14ClN7O3S
O 2.894 1.503 -3.346
C 1.571 -0.064 0.352
H -3.700 1.838 -2.753
H 0.143 1.476 -0.129
C -0.648 2.483 -2.242
C 0.454 1.733 -2.565
H 2.296 2.498 -0.228
C 0.140 -3.954 2.988
C 0.347 0.565 0.409
H -1.792 -0.506 -2.590
S 2.111 2.258 -2.432
O -3.574 0.928 -0.984
C 2.701 0.444 -0.519
Cl -0.556 -3.499 4.657
N -1.688 1.594 -2.228
H -1.849 -2.081 3.259
H -3.081 0.953 -0.145
O 2.086 3.685 -2.420
H 2.032 -3.180 2.851
C -0.650 -0.043 1.175
H 2.746 -1.757 0.976
N -2.513 -0.481 2.195
N 0.124 0.415 -2.746
H 0.553 -4.939 3.156
N -1.951 0.354 1.379
H 2.755 -0.154 -1.431
C -1.173 0.373 -2.543
H -0.762 3.528 -2.020
C 1.783 -1.267 1.064
N 2.589 1.833 -0.928
C 0.815 -1.874 1.846
H -0.732 -4.003 2.345
H -3.086 2.889 -1.458
C -3.079 1.875 -1.861
H 3.647 0.309 0.008
N -1.626 -1.432 2.520
C -0.428 -1.214 1.903
N 1.101 -3.087 2.485

Rotational constants (GHz): 0.363, 0.128, 0.102